# Computed conformers (isolated molecules, atoms numbered as in the SMILES, hydrogens last, machine-learned potential, ±0.1 kcal/mol)

## N#C/C=C/C(=O)CF

conformer	shape	relative energy (kcal/mol)
1	C3-C4-C5-O6 0°; C4-C5-C7-F8 -1°	0.00
2	C3-C4-C5-O6 -168°; C4-C5-C7-F8 30°	1.61
3	C3-C4-C5-O6 1°; C4-C5-C7-F8 -180°	1.75
4	C3-C4-C5-O6 180°; C4-C5-C7-F8 -180°	3.07

## N#C/C=C/C(=O)Cc1cccs1

conformer	shape	relative energy (kcal/mol)
1	C3-C4-C5-O6 0°; C4-C5-C7-C8 -52°; C5-C7-C8-C9 113°	0.00
2	C3-C4-C5-O6 3°; C4-C5-C7-C8 -57°; C5-C7-C8-C9 -60°	0.07
3	C3-C4-C5-O6 -177°; C4-C5-C7-C8 -73°; C5-C7-C8-C9 -44°	0.90
4	C3-C4-C5-O6 -178°; C4-C5-C7-C8 -70°; C5-C7-C8-C9 128°	1.12

## N#C/C=C\C(=O)Cc1cccs1

conformer	shape	relative energy (kcal/mol)
1	C3-C4-C5-O6 -153°; C4-C5-C7-C8 61°; C5-C7-C8-C9 -124°	0.00
2	C3-C4-C5-O6 154°; C4-C5-C7-C8 -69°; C5-C7-C8-C9 -60°	0.72
3	C3-C4-C5-O6 4°; C4-C5-C7-C8 -62°; C5-C7-C8-C9 -55°	1.16
4	C3-C4-C5-O6 1°; C4-C5-C7-C8 57°; C5-C7-C8-C9 57°	1.17

## N#CCC(=O)/C=C/Br

conformer	shape	relative energy (kcal/mol)
1	C2-C3-C4-O5 -144°; C3-C4-C6-C7 178°	0.00
2	C2-C3-C4-O5 -121°; C3-C4-C6-C7 0°	0.31
3	C2-C3-C4-O5 0°; C3-C4-C6-C7 -180°	0.85
4	C2-C3-C4-O5 0°; C3-C4-C6-C7 0°	1.27

## N#CCC(=O)/C=C/C(F)(F)F

conformer	shape	relative energy (kcal/mol)
1	C2-C3-C4-O5 142°; C3-C4-C6-C7 -179°; C6-C7-C8-F9 -121°	0.00
2	C2-C3-C4-O5 -121°; C3-C4-C6-C7 1°; C6-C7-C8-F9 -118°	0.45
3	C2-C3-C4-O5 0°; C3-C4-C6-C7 178°; C6-C7-C8-F9 -122°	0.71
4	C2-C3-C4-O5 0°; C3-C4-C6-C7 0°; C6-C7-C8-F9 -121°	1.19

## N#CCC(=O)/C=C\C(F)(F)F

conformer	shape	relative energy (kcal/mol)
1	C2-C3-C4-O5 135°; C3-C4-C6-C7 -96°; C6-C7-C8-F9 -110°	0.00
2	C2-C3-C4-O5 -137°; C3-C4-C6-C7 102°; C6-C7-C8-F9 -138°	0.05
3	C2-C3-C4-O5 -132°; C3-C4-C6-C7 78°; C6-C7-C8-F9 -109°	0.07
4	C2-C3-C4-O5 139°; C3-C4-C6-C7 -113°; C6-C7-C8-F9 -95°	0.12
5	C2-C3-C4-O5 -148°; C3-C4-C6-C7 -155°; C6-C7-C8-F9 43°	0.38